Computed proton affinities of OCc1ccc(C2CC2)cc1 (isolated molecules, 298.15 K, ±2 kJ/mol):

ion formed: atom, proton affinity (kJ/mol)
[OH2+]Cc1ccc(C2CC2)cc1: O, 816